Enthalpies of homolysis, calculated (isolated molecules, 298.15 K, some bonds left out, machine-learned potential, ±0.02 eV)

C=C(Cl)C=CC#CC

| bond | radicals formed | enthalpy of homolysis (eV) |
| --- | --- | --- |
| C-C | [CH]=CC(=C)Cl + [C]#CC | 6.069 |
| C-C | [C]#CC=CC(=C)Cl + [CH3] (methyl radical) | 5.317 |
| C-C | C=[C]Cl + [CH]=CC#CC | 5.083 |
| C-H | [CH]=C(Cl)C=CC#CC + [H] (hydrogen atom) | 4.895 |
| C-H | C=C(Cl)[C]=CC#CC + [H] (hydrogen atom) | 4.665 |
| C-H | C=C(Cl)C=[C]C#CC + [H] (hydrogen atom) | 4.418 |
| C-H | [CH2]C#CC=CC(=C)Cl + [H] (hydrogen atom) | 3.740 |
| C-Cl | C=[C]C=CC#CC + [Cl] (chlorine atom) | 3.552 |

COC(=O)CC(O)S

| bond | radicals formed | enthalpy of homolysis (eV) |
| --- | --- | --- |
| O-H | COC(=O)CC([O])S + [H] (hydrogen atom) | 4.569 |
| C-O | C[O] (methoxy radical) + O=[C]CC(O)S | 4.424 |
| C-H | [CH2]OC(=O)CC(O)S + [H] (hydrogen atom) | 4.342 |
| C-H | COC(=O)[CH]C(O)S + [H] (hydrogen atom) | 4.140 |
| C-C | CO[C]=O + [CH2]C(O)S | 4.072 |
| C-O | COC(=O)C[CH]S + [OH] (hydroxyl radical) | 4.010 |
| C-H | COC(=O)C[C](O)S + [H] (hydrogen atom) | 3.984 |
| C-O | [CH3] (methyl radical) + [O]C(=O)CC(O)S | 3.893 |
| S-H | COC(=O)CC(O)[S] + [H] (hydrogen atom) | 3.817 |
| C-C | [CH2]C(=O)OC + O[CH]S | 3.527 |
| C-S | COC(=O)C[CH]O + [SH] (sulfanyl radical) | 3.069 |

CC1CCN(CN)CC1

| bond | radicals formed | enthalpy of homolysis (eV) |
| --- | --- | --- |
| C-H | [CH2]C1CCN(CN)CC1 + [H] (hydrogen atom) | 4.425 |
| N-H | CC1CCN(C[NH])CC1 + [H] (hydrogen atom) | 4.381 |
| C-H | CC1[CH]CN(CN)CC1 + [H] (hydrogen atom) | 4.361 |
| C-H | C[C]1CCN(CN)CC1 + [H] (hydrogen atom) | 4.225 |
| C-H | CC1CCN([CH]N)CC1 + [H] (hydrogen atom) | 4.069 |
| C-H | CC1C[CH]N(CN)CC1 + [H] (hydrogen atom) | 3.968 |
| C-C | [CH3] (methyl radical) + NCN1CC[CH]CC1 | 3.887 |
| C-N | [CH2]N1CCC(C)CC1 + [NH2] (amino radical) | 3.484 |
| C-N | CC1CC[N]CC1 + [CH2]N | 3.333 |

CC(C)(C)C1C=C(c2ccc([N+](=O)[O-])cc2)C1

| bond | radicals formed | enthalpy of homolysis (eV) |
| --- | --- | --- |
| C-C | CC(C)(C)C1C=[C]C1 + O=[N+]([O-])c1cc[c]cc1 | 5.266 |
| C-H | CC(C)(C)C1C=C(c2c[c]c([N+](=O)[O-])cc2)C1 + [H] (hydrogen atom) | 5.002 |
| C-H | CC(C)(C)C1C=C(c2[c]cc([N+](=O)[O-])cc2)C1 + [H] (hydrogen atom) | 4.927 |
| C-H | CC(C)(C)C1[C]=C(c2ccc([N+](=O)[O-])cc2)C1 + [H] (hydrogen atom) | 4.821 |
| C-H | [CH2]C(C)(C)C1C=C(c2ccc([N+](=O)[O-])cc2)C1 + [H] (hydrogen atom) | 4.412 |
| C-H | CC(C)(C)C1[CH]C(c2ccc([N+](=O)[O-])cc2)=C1 + [H] (hydrogen atom) | 3.985 |
| C-C | [CH3] (methyl radical) + C[C](C)C1C=C(c2ccc([N+](=O)[O-])cc2)C1 | 3.775 |
| C-H | CC(C)(C)[C]1C=C(c2ccc([N+](=O)[O-])cc2)C1 + [H] (hydrogen atom) | 3.559 |
| C-C | C[C](C)C (tert-butyl radical) + O=[N+]([O-])c1ccc(C2=C[CH]C2)cc1 | 3.158 |